Electron affinities of radicals, computed (isolated molecules, 298.15 K, machine-learned potential, ±0.019 eV)

| radical | anion | electron affinity (eV) |
| --- | --- | --- |
| CC(O)=C[NH] | CC(O)=C[NH-] | 0.710 |
| CC([O])=CN | CC([O-])=CN | 1.054 |
| CC([O])=CN(C)C | CC([O-])=CN(C)C | 1.122 |
| CC([O])=CC1CCC1 | CC([O-])=CC1CCC1 | 1.754 |
| CC([O])=CCO | CC([O-])=CCO | 2.024 |
| CC([O])=CBr | CC([O-])=CBr | 2.095 |
| CC([O])=COC(F)(F)F | CC([O-])=COC(F)(F)F | 2.132 |
| CC([O])=CB(O)O | CC([O-])=CB(O)O | 2.575 |
| CC(O)=CC([NH])=O | CC(O)=CC([NH-])=O | 3.181 |
| CC(O)=CB([O])O | CC(O)=CB([O-])O | 3.296 |